Electron affinities of radicals, calculated (isolated molecules, 298.15 K, ±0.5 kcal/mol):

| radical | anion | electron affinity (kcal/mol) |
| --- | --- | --- |
| [NH]C=CCc1ccccc1 | [NH-]C=CCc1ccccc1 | 31.4 |
| [CH2]C(=O)OC1CCN([N+](=O)[O-])C1 | [CH2-]C(=O)OC1CCN([N+](=O)[O-])C1 | 51.9 |
| [S]C=CCCl | [S-]C=CCCl | 59.1 |
| O=CC=NC(=O)[CH]c1ccco1 | O=CC=NC(=O)[CH-]c1ccco1 | 59.6 |
| C=CC1=C[N]c2cc(C(N)=O)ccc21 | C=Cc1c[n-]c2cc(C(N)=O)ccc12 | 63.3 |
| C=Cc1c[nH]c2cc(C([NH])=O)ccc12 | C=Cc1c[nH]c2cc(C([NH-])=O)ccc12 | 69.7 |
| O=S(=O)([N]C1CCCC1)c1cnncn1 | O=S(=O)([N-]C1CCCC1)c1cnncn1 | 85.0 |
| N#C[CH]C(=O)C(=O)C#N | N#C[CH-]C(=O)C(=O)C#N | 90.4 |